Geometry, calculated (gas phase, Å, at the energy minimum)

CS[C@]12CC[C@](F)(Cl)O[C@H]1NC[C@@H]2[N+](=O)[O-], C8H12ClFN2O3S:

28
CS[C@]12CC[C@](F)(Cl)O[C@H]1NC[C@@H]2[N+](=O)[O-] C8H12ClFN2O3S
C -2.0056 -0.7729 -1.6956
Cl -3.5652 -0.9410 -0.7897
H -0.8305 0.7140 -2.5768
H 2.5490 -1.0010 0.5930
O 2.9370 1.3019 0.7053
C -0.2320 0.4054 0.2435
C -0.6275 -1.0731 0.2461
C 0.8865 0.1364 2.9318
N 2.0342 1.4513 -0.0995
H 0.5325 -0.8822 3.0355
O 1.7587 2.4996 -0.6628
O -1.0139 -1.4967 -1.0968
H 0.8623 0.6385 3.8977
H 1.0220 0.3901 -1.5222
C -1.2328 1.2856 -0.5156
S -0.2226 1.1286 1.9118
H 2.0109 -1.6121 -0.9800
N 0.5685 -1.7467 0.5940
H -1.4547 -1.2975 0.9168
C 1.1511 0.2922 -0.4485
H -2.1178 1.4074 0.1098
H -0.7948 2.2712 -0.6653
H 0.5181 -2.7396 0.4206
C -1.6454 0.6848 -1.8516
F -2.2000 -1.3391 -2.9035
H 1.9032 0.1562 2.5524
H -2.4895 1.2253 -2.2726
C 1.6980 -1.0866 -0.0775

Rotational constants (GHz): 0.774, 0.319, 0.302

CS[C@]12CC[C@](F)(Cl)O[C@@H]1NC[C@H]2[N+](=O)[O-], C8H12ClFN2O3S:

28
CS[C@]12CC[C@](F)(Cl)O[C@@H]1NC[C@H]2[N+](=O)[O-] C8H12ClFN2O3S
N 1.5111 1.1084 -1.5270
H -1.1420 -2.6813 -0.8352
H 3.0854 -0.1608 -0.9511
C 2.0965 -0.2372 -1.3969
C 0.7199 1.2118 -0.3300
F -0.0135 2.7917 1.7887
H -2.4252 0.9341 0.6426
C -1.9103 -1.9329 -1.0217
O 2.6600 -0.6771 1.3294
H -2.5513 -1.8395 -0.1488
C -0.8882 2.3830 0.8152
O 1.5618 -2.5466 1.3051
H 0.8840 1.1249 -2.3243
C 1.1882 -1.0833 -0.4559
H -1.1814 -1.0190 1.4728
C 0.0163 -0.1406 -0.1365
H 0.8713 -2.0295 -0.8764
H -2.5123 -2.2527 -1.8684
N 1.8825 -1.4709 0.8221
H 0.1547 -0.0062 1.9960
C -0.6285 -0.1102 1.2413
Cl -2.0756 3.6705 0.5939
H 1.4016 1.3492 0.5146
H -1.9234 1.2812 2.3004
S -1.1983 -0.3450 -1.4873
H 2.1819 -0.7053 -2.3726
O -0.1985 2.2811 -0.3785
C -1.5666 1.1023 1.2886

Rotational constants (GHz): 0.678, 0.339, 0.303

N#CC[C@H]1[C@H]2[C@@H](c3ccc(C#N)cc3)[C@@H]12, C13H10N2:

25
N#CC[C@H]1[C@H]2[C@@H](c3ccc(C#N)cc3)[C@@H]12 C13H10N2
C 1.7637 0.6556 -0.1865
C 2.6625 -0.2421 0.3682
C -1.8678 1.0686 -1.2639
C 2.3681 -1.6080 0.3588
H -0.0430 1.5482 -2.3286
H -1.9279 0.9918 2.2825
H -2.5871 1.1372 -2.0600
C 0.5692 0.2086 -0.7518
C 3.2880 -2.5390 0.9460
H 3.5841 0.1021 0.8144
H -1.2597 3.2681 -0.8497
C -2.1006 1.3778 0.1776
C -1.1532 2.2276 -0.5992
H 1.9792 1.7157 -0.1672
C -1.6862 0.4890 1.3463
N -2.9489 -1.8013 1.2280
H -0.6178 0.2943 1.3473
H -3.0656 1.8437 0.3534
C 0.2915 -1.1563 -0.7688
C -0.3868 1.1892 -1.3613
C -2.3887 -0.7928 1.3057
N 4.0324 -3.2872 1.4228
H -0.6411 -1.5026 -1.1935
C 1.1802 -2.0659 -0.2124
H 0.9555 -3.1224 -0.2081

Rotational constants (GHz): 1.083, 0.404, 0.331